Reaction energies, calculated (isolated molecules, 298.15 K, from a machine-learned potential, ±0.6 kcal/mol)

{"reaction": "CC(=O)CC=CC1CC1 + hydrogen chloride, Cl ⇌ CC(=O)CC(Cl)CC1CC1", "delta_h_kcal_per_mol": -16.1, "delta_g_kcal_per_mol": -5.4}
{"reaction": "CC(=O)CC=CC1CO1 + hydrogen bromide, Br ⇌ CC(=O)CC(Br)CC1CO1", "delta_h_kcal_per_mol": -19.4, "delta_g_kcal_per_mol": -7.7}
{"reaction": "CC(=O)CC=CCC(C)=O + water, O ⇌ CC(=O)CC=CCC(C)(O)O", "delta_h_kcal_per_mol": -8.2, "delta_g_kcal_per_mol": 3.8}
{"reaction": "CC(=O)CC=CCCO + hydrogen chloride, Cl ⇌ CC(=O)CC(Cl)CCCO", "delta_h_kcal_per_mol": -15.3, "delta_g_kcal_per_mol": -3.9}
{"reaction": "CC(=O)CC=CCO + methane, C ⇌ acetaldehyde, CC=O + CCC=CCO", "delta_h_kcal_per_mol": 9.5, "delta_g_kcal_per_mol": 6.5}
{"reaction": "CC(=O)CC=CF + hydrogen, [H][H] ⇌ CC(=O)CCCF", "delta_h_kcal_per_mol": -30.1, "delta_g_kcal_per_mol": -21.2}
{"reaction": "CC(=O)CC=CO + water, O ⇌ CC(=O)CCC(O)O", "delta_h_kcal_per_mol": -15.2, "delta_g_kcal_per_mol": -4.2}
{"reaction": "CC(=O)CC=COC(C)=O + water, O ⇌ CC(=O)CCC(O)OC(C)=O", "delta_h_kcal_per_mol": -20.3, "delta_g_kcal_per_mol": -8.5}